# Calculated enthalpies of isomers (isolated molecules, 298.15 K, from a machine-learned potential, ±2 kJ/mol)

## C11H14O3

{"isomer": "O=C(O)Cc1cccc(CCCO)c1", "delta_h_relative_to_the_lowest_isomer_listed_kj_per_mol": 0.0}
{"isomer": "O=C(O)CCc1cccc(CCO)c1", "delta_h_relative_to_the_lowest_isomer_listed_kj_per_mol": 0.8}
{"isomer": "CC(C)COc1cccc(C(=O)O)c1", "delta_h_relative_to_the_lowest_isomer_listed_kj_per_mol": 12.7}
{"isomer": "CC(=O)OCc1cccc(CCO)c1", "delta_h_relative_to_the_lowest_isomer_listed_kj_per_mol": 36.9}
{"isomer": "CC(=O)Oc1cccc(CCCO)c1", "delta_h_relative_to_the_lowest_isomer_listed_kj_per_mol": 37.4}
{"isomer": "COCc1cccc(CCC(=O)O)c1", "delta_h_relative_to_the_lowest_isomer_listed_kj_per_mol": 48.3}
{"isomer": "CCc1cccc(OCOC(C)=O)c1", "delta_h_relative_to_the_lowest_isomer_listed_kj_per_mol": 49.4}
{"isomer": "CCCOc1cccc(C(=O)OC)c1", "delta_h_relative_to_the_lowest_isomer_listed_kj_per_mol": 62.0}

## C17H20ClFNO2PS

{"isomer": "C#C[C@@H]1C[C@@H]([C@](C)(/N=C/c2cccs2)C(=O)OCP(C)C)[C@@]1(F)Cl", "delta_h_relative_to_the_lowest_isomer_listed_kj_per_mol": 0.0}
{"isomer": "C#C[C@@H]1C[C@@H]([C@@](C)(/N=C/c2cccs2)C(=O)OCP(C)C)[C@@]1(F)Cl", "delta_h_relative_to_the_lowest_isomer_listed_kj_per_mol": 3.7}
{"isomer": "C#C[C@@H]1C[C@H]([C@@](C)(/N=C\\c2cccs2)C(=O)OCP(C)C)[C@@]1(F)Cl", "delta_h_relative_to_the_lowest_isomer_listed_kj_per_mol": 30.9}
{"isomer": "C#C[C@@H]1C[C@@H]([C@](C)(/N=C\\c2cccs2)C(=O)OCP(C)C)[C@@]1(F)Cl", "delta_h_relative_to_the_lowest_isomer_listed_kj_per_mol": 40.5}